## Geometry (computed, isolated molecules, Å, at the energy minimum)

22
C8H7BrN2O4
H 0.97 -1.47 1.87
H -0.91 -0.63 -2.21
H -2.08 1.54 -2.48
O -2.02 4.37 0.16
N -2.12 3.55 -0.74
Br 3.13 -0.73 0.85
C -1.43 2.27 -0.58
C -0.12 -0.14 -0.27
C 1.35 -1.72 0.89
O -2.75 3.72 -1.77
C -0.70 2.04 0.58
C -0.04 0.83 0.73
O 2.15 -3.68 1.93
C 1.75 -3.17 0.76
H 0.63 -1.92 -0.99
O 1.70 -3.78 -0.27
H 2.43 -4.59 1.76
H 0.55 0.66 1.62
N 0.49 -1.38 -0.15
C -0.85 0.12 -1.43
C -1.51 1.32 -1.59
H -0.65 2.80 1.34
SMILES: O=C(O)[C@@H](Br)Nc1ccc([N+](=O)[O-])cc1

27
C8H13NO4S
H 3.14 1.72 -1.84
H -3.39 -0.45 2.19
H 1.68 1.16 0.35
H -3.21 1.68 0.39
C -0.11 0.59 -0.82
C -1.24 -1.89 1.70
C -2.85 1.16 1.28
C 0.88 -0.77 1.00
H -0.12 0.10 -1.79
C 2.74 0.85 -2.35
O 1.82 -1.53 -1.85
O 3.64 -0.64 -0.42
H 0.81 -0.27 1.97
H 1.62 -1.56 1.08
H -0.27 1.66 -0.95
C 1.21 0.28 -0.08
S 2.43 -0.43 -1.17
H -0.41 -2.01 -0.21
C -1.20 -0.02 0.05
O -3.67 0.05 1.42
H -2.11 -0.26 -0.50
C -0.51 -1.29 0.59
H 1.83 1.08 -2.89
H 3.48 0.44 -3.04
O -1.48 0.84 1.14
H -2.88 1.82 2.15
N -1.84 -2.31 2.60
SMILES: CS(=O)(=O)[C@@H]1C[C@@H](C#N)[C@@H](OCO)C1